# Reaction thermochemistry (computed, isolated molecules, 298.15 K, ±2 kJ/mol)

| reaction | heat of reaction (kJ/mol) | ΔG (kJ/mol) | log10 K |
| --- | --- | --- | --- |
| C=COCC=CCOC + O (water) -> C=COCCC(O)COC | -58 | -10 | 1.8 |
| C=COCC=CCc1ccccc1 + ClCl (chlorine) -> C=COCC=CCc1cccc(Cl)c1 + Cl (hydrogen chloride) | -124 | -121 | 21.1 |
| C=COCC=CCl + O (water) -> CC(O)OCC=CCl | -69 | -22 | 3.9 |
| C=COCC=CF + [H][H] (hydrogen) -> CCOCC=CF | -113 | -79 | 13.8 |